# Geometry of O=[N+]([O-])OCC1CCC1, C5H9NO3, calculated (isolated molecules, Å, at the energy minimum)

18
O=[N+]([O-])OCC1CCC1 C5H9NO3
O 4.05 0.97 -0.42
N 2.95 1.13 -0.86
O 2.61 1.65 -1.90
O 1.95 0.63 -0.03
C 0.62 0.81 -0.57
C -0.31 0.21 0.45
C -1.80 0.11 0.05
C -1.85 -1.25 0.77
C -0.31 -1.32 0.65
H 0.43 1.87 -0.72
H 0.55 0.29 -1.52
H -0.20 0.72 1.40
H -2.47 0.90 0.39
H -1.91 -0.01 -1.03
H -2.43 -2.05 0.32
H -2.15 -1.14 1.81
H 0.26 -1.72 1.48
H -0.01 -1.82 -0.27

Rotational constants (GHz): 5.139, 0.739, 0.679